Conformers, computed (gas phase, atoms numbered as in the SMILES, hydrogens last, machine-learned potential, ±0.1 kcal/mol):

CO[C@@](O)(Cc1ccc([N+](=O)[O-])cc1)[S@](C)=O:

conformer	shape	relative energy (kcal/mol)
1	C1-O2-C3-O4 -55°; O2-C3-O4-H21 -77°; O2-C3-C5-C6 66°; C3-C5-C6-C7 140°; C8-C9-N10-O11 -2°; hydrogen bond O4-H···O17 1.87 Å	0.00
2	C1-O2-C3-O4 -19°; O2-C3-O4-H21 -80°; O2-C3-C5-C6 -59°; C3-C5-C6-C7 97°; C8-C9-N10-O11 -180°; hydrogen bond O4-H···O17 1.85 Å	0.06
3	C1-O2-C3-O4 38°; O2-C3-O4-H21 -155°; O2-C3-C5-C6 -72°; C3-C5-C6-C7 -94°; C8-C9-N10-O11 179°; hydrogen bond O4-H···O17 2.06 Å	1.05
4	C1-O2-C3-O4 -176°; O2-C3-O4-H21 -74°; O2-C3-C5-C6 -48°; C3-C5-C6-C7 -51°; C8-C9-N10-O11 178°; hydrogen bond O4-H···O17 1.92 Å	1.74
5	C1-O2-C3-O4 -40°; O2-C3-O4-H21 -78°; O2-C3-C5-C6 -174°; C3-C5-C6-C7 -126°; C8-C9-N10-O11 180°; hydrogen bond O4-H···O17 1.84 Å	1.86

CO[C@@](O)(Cc1ccccc1)C(C)C:

conformer	shape	relative energy (kcal/mol)
1	C1-O2-C3-O4 58°; O2-C3-O4-H18 66°; O2-C3-C5-C6 -68°; C3-C5-C6-C7 83°; O2-C3-C12-C13 -54°	0.00
2	C1-O2-C3-O4 -61°; O2-C3-O4-H18 -65°; O2-C3-C5-C6 167°; C3-C5-C6-C7 66°; O2-C3-C12-C13 63°	1.45
3	C1-O2-C3-O4 60°; O2-C3-O4-H18 62°; O2-C3-C5-C6 66°; C3-C5-C6-C7 116°; O2-C3-C12-C13 -48°	2.33
4	C1-O2-C3-O4 15°; O2-C3-O4-H18 77°; O2-C3-C5-C6 -72°; C3-C5-C6-C7 80°; O2-C3-C12-C13 62°	2.48
5	C1-O2-C3-O4 -51°; O2-C3-O4-H18 91°; O2-C3-C5-C6 65°; C3-C5-C6-C7 120°; O2-C3-C12-C13 -176°	3.78